Computed bond lengths and angles (isolated molecules, atoms numbered as in the SMILES, hydrogens last):

**C[C@H]1C[C@H](F)CO[C@@H](NO)N1**

bond	length (Å)
C1-C2	1.518
C2-C3	1.525
C3-C4	1.513
C4-F5	1.394
C4-C6	1.516
C6-O7	1.415
O7-C8	1.402
C8-N9	1.447
N9-O10	1.429
C8-N11	1.439
N11-C2	1.467
C1-H12	1.091
C1-H13	1.088
C1-H14	1.090
C2-H15	1.095
C3-H16	1.093
C3-H17	1.092
C4-H18	1.093
C6-H19	1.088
C6-H20	1.093
C8-H21	1.094
N9-H22	1.015
O10-H23	0.959
N11-H24	1.010

angle	value (degrees)
C1-C2-C3	110.0
C1-C2-N11	109.2
C3-C2-N11	108.9
C2-C3-C4	115.3
C3-C4-F5	108.6
C3-C4-C6	115.9
F5-C4-C6	107.6
C4-C6-O7	111.6
C6-O7-C8	117.0
O7-C8-N9	116.0
O7-C8-N11	110.9
N9-C8-N11	104.8
C8-N9-O10	108.4
C8-N11-C2	115.0

**C[C@H]1C[C@@H](F)CO[C@H](NO)N1**

bond	length (Å)
C1-C2	1.518
C2-C3	1.527
C3-C4	1.512
C4-F5	1.396
C4-C6	1.519
C6-O7	1.419
O7-C8	1.400
C8-N9	1.465
N9-O10	1.437
C8-N11	1.428
N11-C2	1.467
C1-H12	1.091
C1-H13	1.088
C1-H14	1.090
C2-H15	1.095
C3-H16	1.092
C3-H17	1.092
C4-H18	1.092
C6-H19	1.088
C6-H20	1.090
C8-H21	1.097
N9-H22	1.016
O10-H23	0.959
N11-H24	1.010

angle	value (degrees)
C1-C2-C3	110.3
C1-C2-N11	109.2
C3-C2-N11	108.8
C2-C3-C4	113.8
C3-C4-F5	108.2
C3-C4-C6	115.2
F5-C4-C6	107.3
C4-C6-O7	109.2
C6-O7-C8	116.2
O7-C8-N9	102.5
O7-C8-N11	112.4
N9-C8-N11	113.5
C8-N9-O10	105.4
C8-N11-C2	116.0

**C[C@H]1C[C@@H](F)CO[C@@H](NO)N1**

bond	length (Å)
C1-C2	1.519
C2-C3	1.535
C3-C4	1.514
C4-F5	1.396
C4-C6	1.530
C6-O7	1.412
O7-C8	1.413
C8-N9	1.443
N9-O10	1.428
C8-N11	1.429
N11-C2	1.462
C1-H12	1.088
C1-H13	1.088
C1-H14	1.092
C2-H15	1.095
C3-H16	1.092
C3-H17	1.092
C4-H18	1.092
C6-H19	1.088
C6-H20	1.093
C8-H21	1.098
N9-H22	1.013
O10-H23	0.959
N11-H24	1.014

angle	value (degrees)
C1-C2-C3	110.5
C1-C2-N11	108.0
C3-C2-N11	115.2
C2-C3-C4	113.1
C3-C4-F5	109.3
C3-C4-C6	114.7
F5-C4-C6	106.5
C4-C6-O7	114.0
C6-O7-C8	114.6
O7-C8-N9	105.8
O7-C8-N11	113.9
N9-C8-N11	106.3
C8-N9-O10	108.0
C8-N11-C2	115.4

**C[C@H]1C[C@H](N(C)CCCO)[C@H](S(=O)(=O)CO)CS1**

bond	length (Å)
C1-C2	1.523
C2-C3	1.524
C3-C4	1.537
C4-N5	1.464
N5-C6	1.454
N5-C7	1.461
C7-C8	1.522
C8-C9	1.521
C9-O10	1.417
C4-C11	1.550
C11-S12	1.798
S12=O13	1.441
S12=O14	1.438
S12-C15	1.791
C15-O16	1.396
C11-C17	1.526
C17-S18	1.812
S18-C2	1.832
C1-H19	1.089
C1-H20	1.088
C1-H21	1.092
C2-H22	1.090
C3-H23	1.092
C3-H24	1.090
C4-H25	1.092
C6-H26	1.099
C6-H27	1.090
C6-H28	1.088
C7-H29	1.100
C7-H30	1.086
C8-H31	1.092
C8-H32	1.091
C9-H33	1.091
C9-H34	1.094
O10-H35	0.963
C11-H36	1.091
C15-H37	1.094
C15-H38	1.085
O16-H39	0.963
C17-H40	1.087
C17-H41	1.089

angle	value (degrees)
C1-C2-C3	113.5
C1-C2-S18	111.8
C3-C2-S18	110.6
C2-C3-C4	114.6
C3-C4-N5	113.7
C3-C4-C11	109.9
N5-C4-C11	114.1
C4-N5-C6	111.7
C4-N5-C7	114.9
C6-N5-C7	111.4
N5-C7-C8	112.2
C7-C8-C9	111.6
C8-C9-O10	112.7
C4-C11-S12	116.9

**C[C@H]1C[C@H](N(C)CCCO)[C@@H](S(=O)(=O)CO)CS1**

bond	length (Å)
C1-C2	1.521
C2-C3	1.525
C3-C4	1.542
C4-N5	1.462
N5-C6	1.450
N5-C7	1.455
C7-C8	1.527
C8-C9	1.517
C9-O10	1.425
C4-C11	1.542
C11-S12	1.793
S12=O13	1.436
S12=O14	1.444
S12-C15	1.797
C15-O16	1.396
C11-C17	1.524
C17-S18	1.804
S18-C2	1.831
C1-H19	1.089
C1-H20	1.092
C1-H21	1.090
C2-H22	1.088
C3-H23	1.093
C3-H24	1.093
C4-H25	1.091
C6-H26	1.088
C6-H27	1.100
C6-H28	1.089
C7-H29	1.090
C7-H30	1.101
C8-H31	1.093
C8-H32	1.092
C9-H33	1.088
C9-H34	1.092
O10-H35	0.959
C11-H36	1.091
C15-H37	1.094
C15-H38	1.086
O16-H39	0.964
C17-H40	1.088
C17-H41	1.089

angle	value (degrees)
C1-C2-C3	110.7
C1-C2-S18	110.0
C3-C2-S18	111.8
C2-C3-C4	118.9
C3-C4-N5	117.2
C3-C4-C11	112.3
N5-C4-C11	109.5
C4-N5-C6	112.3
C4-N5-C7	115.3
C6-N5-C7	112.0
N5-C7-C8	112.3
C7-C8-C9	112.7
C8-C9-O10	112.7
C4-C11-S12	111.6

**C[C@H]1C[C@@H](N(C)CCCO)[C@H](S(=O)(=O)CO)CS1**

bond	length (Å)
C1-C2	1.520
C2-C3	1.520
C3-C4	1.534
C4-N5	1.467
N5-C6	1.453
N5-C7	1.461
C7-C8	1.526
C8-C9	1.521
C9-O10	1.416
C4-C11	1.532
C11-S12	1.807
S12=O13	1.443
S12=O14	1.436
S12-C15	1.790
C15-O16	1.401
C11-C17	1.532
C17-S18	1.797
S18-C2	1.810
C1-H19	1.090
C1-H20	1.089
C1-H21	1.090
C2-H22	1.094
C3-H23	1.094
C3-H24	1.092
C4-H25	1.094
C6-H26	1.089
C6-H27	1.099
C6-H28	1.089
C7-H29	1.100
C7-H30	1.089
C8-H31	1.091
C8-H32	1.092
C9-H33	1.094
C9-H34	1.091
O10-H35	0.964
C11-H36	1.092
C15-H37	1.082
C15-H38	1.094
O16-H39	0.964
C17-H40	1.092
C17-H41	1.087

angle	value (degrees)
C1-C2-C3	111.7
C1-C2-S18	108.3
C3-C2-S18	109.7
C2-C3-C4	114.7
C3-C4-N5	113.2
C3-C4-C11	112.1
N5-C4-C11	110.6
C4-N5-C6	112.2
C4-N5-C7	113.8
C6-N5-C7	111.7
N5-C7-C8	112.8
C7-C8-C9	111.5
C8-C9-O10	112.3
C4-C11-S12	111.9